# Bond dissociation enthalpy by substituent (computed, isolated molecules, 298.15 K, from a machine-learned potential, ±2 kJ/mol)

substituent      molecule                     product                              bond dissociation enthalpy (kJ/mol)
vinyl            C=CC1CCN(C2CC2)CC1           C=C[C]1CCN(C2CC2)CC1 + [H]           351.3
formyl           O=CC1CCN(C2CC2)CC1           O=C[C]1CCN(C2CC2)CC1 + [H]           363.4
ethynyl          C#CC1CCN(C2CC2)CC1           C#C[C]1CCN(C2CC2)CC1 + [H]           366.2
phenyl           c1ccc(C2CCN(C3CC3)CC2)cc1    c1ccc([C]2CCN(C3CC3)CC2)cc1 + [H]    370.6
acetyl           CC(=O)C1CCN(C2CC2)CC1        CC(=O)[C]1CCN(C2CC2)CC1 + [H]        371.8
cyano            N#CC1CCN(C2CC2)CC1           N#C[C]1CCN(C2CC2)CC1 + [H]           379.4
carboxy          O=C(O)C1CCN(C2CC2)CC1        O=C(O)[C]1CCN(C2CC2)CC1 + [H]        380.2
methoxycarbonyl  COC(=O)C1CCN(C2CC2)CC1       COC(=O)[C]1CCN(C2CC2)CC1 + [H]       381.1
amino            NC1CCN(C2CC2)CC1             N[C]1CCN(C2CC2)CC1 + [H]             382.0
methylthio       CSC1CCN(C2CC2)CC1            CS[C]1CCN(C2CC2)CC1 + [H]            384.1
dimethylamino    CN(C)C1CCN(C2CC2)CC1         CN(C)[C]1CCN(C2CC2)CC1 + [H]         384.8
carbamoyl        NC(=O)C1CCN(C2CC2)CC1        NC(=O)[C]1CCN(C2CC2)CC1 + [H]        386.6
ethyl            CCC1CCN(C2CC2)CC1            CC[C]1CCN(C2CC2)CC1 + [H]            388.1
mercapto         SC1CCN(C2CC2)CC1             S[C]1CCN(C2CC2)CC1 + [H]             389.8
nitro            O=[N+]([O-])C1CCN(C2CC2)CC1  O=[N+]([O-])[C]1CCN(C2CC2)CC1 + [H]  393.5
hydroxy          OC1CCN(C2CC2)CC1             O[C]1CCN(C2CC2)CC1 + [H]             394.6
methoxy          COC1CCN(C2CC2)CC1            CO[C]1CCN(C2CC2)CC1 + [H]            398.3
acetamido        CC(=O)NC1CCN(C2CC2)CC1       CC(=O)N[C]1CCN(C2CC2)CC1 + [H]       399.1
cyclopropyl      C1CC1C1CCN(C2CC2)CC1         C1CN(C2CC2)CC[C]1C1CC1 + [H]         403.7
chloro           ClC1CCN(C2CC2)CC1            Cl[C]1CCN(C2CC2)CC1 + [H]            404.7
isopropyl        CC(C)C1CCN(C2CC2)CC1         CC(C)[C]1CCN(C2CC2)CC1 + [H]         407.5
methyl           CC1CCN(C2CC2)CC1             C[C]1CCN(C2CC2)CC1 + [H]             407.8
tert-butyl       CC(C)(C)C1CCN(C2CC2)CC1      CC(C)(C)[C]1CCN(C2CC2)CC1 + [H]      408.4
hydroxymethyl    OCC1CCN(C2CC2)CC1            OC[C]1CCN(C2CC2)CC1 + [H]            408.6
bromo            BrC1CCN(C2CC2)CC1            Br[C]1CCN(C2CC2)CC1 + [H]            408.7
aminomethyl      NCC1CCN(C2CC2)CC1            NC[C]1CCN(C2CC2)CC1 + [H]            408.8
methylsulfonyl   CS(=O)(=O)C1CCN(C2CC2)CC1    CS(=O)(=O)[C]1CCN(C2CC2)CC1 + [H]    409.2
H                C1CCN(C2CC2)CC1              [CH]1CCN(C2CC2)CC1 + [H]             415.3
acetoxy          CC(=O)OC1CCN(C2CC2)CC1       CC(=O)O[C]1CCN(C2CC2)CC1 + [H]       416.0
fluoro           FC1CCN(C2CC2)CC1             F[C]1CCN(C2CC2)CC1 + [H]             417.3
trifluoromethyl  FC(F)(F)C1CCN(C2CC2)CC1      FC(F)(F)[C]1CCN(C2CC2)CC1 + [H]      417.7

substituent      molecule                product                       bond dissociation enthalpy (kJ/mol)
carbamoyl        CCOC(=O)NCC(N)=O        CCO[C]=O + [NH]CC(N)=O        419.9
ethynyl          C#CCNC(=O)OCC           C#CC[NH] + CCO[C]=O           422.0
H                CCOC(=O)NC              CCO[C]=O + C[NH]              422.9
carboxy          CCOC(=O)NCC(=O)O        CCO[C]=O + [NH]CC(=O)O        423.4
fluoro           CCOC(=O)NCF             CCO[C]=O + [NH]CF             423.4
cyano            CCOC(=O)NCC#N           CCO[C]=O + N#CC[NH]           423.6
methoxycarbonyl  CCOC(=O)NCC(=O)OC       CCO[C]=O + COC(=O)C[NH]       423.7
hydroxymethyl    CCOC(=O)NCCO            CCO[C]=O + [NH]CCO            423.8
methyl           CCNC(=O)OCC             CC[NH] + CCO[C]=O             423.9
cyclopropyl      CCOC(=O)NCC1CC1         CCO[C]=O + [NH]CC1CC1         423.9
ethyl            CCCNC(=O)OCC            CCC[NH] + CCO[C]=O            424.0
nitro            CCOC(=O)NC[N+](=O)[O-]  CCO[C]=O + [NH]C[N+](=O)[O-]  424.1
chloro           CCOC(=O)NCCl            CCO[C]=O + [NH]CCl            424.2
mercapto         CCOC(=O)NCS             CCO[C]=O + [NH]CS             424.3
tert-butyl       CCOC(=O)NCC(C)(C)C      CCO[C]=O + CC(C)(C)C[NH]      424.5
isopropyl        CCOC(=O)NCC(C)C         CCO[C]=O + CC(C)C[NH]         424.5
vinyl            C=CCNC(=O)OCC           C=CC[NH] + CCO[C]=O           424.8
aminomethyl      CCOC(=O)NCCN            CCO[C]=O + [NH]CCN            424.9
methylthio       CCOC(=O)NCSC            CCO[C]=O + CSC[NH]            425.3
phenyl           CCOC(=O)NCc1ccccc1      CCO[C]=O + [NH]Cc1ccccc1      425.7
amino            CCOC(=O)NCN             CCO[C]=O + [NH]CN             425.9
bromo            CCOC(=O)NCBr            CCO[C]=O + [NH]CBr            426.0
formyl           CCOC(=O)NCC=O           CCO[C]=O + [NH]CC=O           426.1
acetyl           CCOC(=O)NCC(C)=O        CCO[C]=O + CC(=O)C[NH]        426.4
dimethylamino    CCOC(=O)NCN(C)C         CCO[C]=O + CN(C)C[NH]         427.2
trifluoromethyl  CCOC(=O)NCC(F)(F)F      CCO[C]=O + [NH]CC(F)(F)F      427.3
methoxy          CCOC(=O)NCOC            CCO[C]=O + COC[NH]            428.6
benzyl           CCOC(=O)NCCc1ccccc1     CCO[C]=O + [NH]CCc1ccccc1     428.9
methylsulfonyl   CCOC(=O)NCS(C)(=O)=O    CCO[C]=O + CS(=O)(=O)C[NH]    429.6
hydroxy          CCOC(=O)NCO             CCO[C]=O + [NH]CO             429.7
acetamido        CCOC(=O)NCNC(C)=O       CCO[C]=O + CC(=O)NC[NH]       434.5
acetoxy          CCOC(=O)NCOC(C)=O       CCO[C]=O + CC(=O)OC[NH]       434.6

substituent      molecule                       product                                bond dissociation enthalpy (kJ/mol)
H                CC(=O)OC(C)COc1ccccc1          C[CH]OC(C)=O + [CH2]Oc1ccccc1          364.2
bromo            CC(COc1ccccc1)OC(=O)CBr        C[CH]OC(=O)CBr + [CH2]Oc1ccccc1        364.3
formyl           CC(COc1ccccc1)OC(=O)CC=O       C[CH]OC(=O)CC=O + [CH2]Oc1ccccc1       364.5
dihydroxyboryl   CC(COc1ccccc1)OC(=O)CB(O)O     C[CH]OC(=O)CB(O)O + [CH2]Oc1ccccc1     367.5
trifluoromethyl  CC(COc1ccccc1)OC(=O)CC(F)(F)F  C[CH]OC(=O)CC(F)(F)F + [CH2]Oc1ccccc1  367.8
2-hydroxyethyl   CC(COc1ccccc1)OC(=O)CCCO       C[CH]OC(=O)CCCO + [CH2]Oc1ccccc1       369.0